## Tautomeric equilibria, calculated (isolated molecules, 298.15 K, ±1.2 kJ/mol)

| tautomer A | tautomer B | ΔH (A to B) (kJ/mol) | ΔG (A to B) (kJ/mol) |
| --- | --- | --- | --- |
| OCCCC=S | OCCC=CS | -9.5 | -6.2 |